Calculated positions (Å) and forces (meV/Å, ±9), distorted molecules. Atoms in the order of the SMILES, hydrogens last

**CS/C=C/[C@H](C=O)C(C)=O**

Energy above the relaxed shape: 1291 meV

20
positions, forces
C 3.928 0.714 0.395 -69 633 -2298
S 2.780 -0.672 0.540 2754 -1283 555
C 1.350 0.050 0.169 -3735 2384 -1380
C 0.132 -0.334 0.696 1841 236 -1160
C -1.128 0.254 0.125 -2255 -4718 4641
C -1.860 0.904 1.312 -913 4503 -58
O -2.089 2.164 1.309 776 -4408 37
C -2.049 -0.945 -0.362 -669 -1185 4917
C -2.225 -1.163 -1.769 -1765 -140 -1311
O -2.562 -1.671 0.536 1281 1799 -2426
H 3.837 1.244 -0.616 105 -1067 1089
H 3.671 1.462 1.083 -308 869 1252
H 4.971 0.445 0.538 -186 -431 14
H 1.361 0.903 -0.652 -41 -1749 1716
H 0.072 -1.138 1.443 -65 511 -321
H -0.959 0.873 -0.613 897 3520 -3566
H -2.185 0.302 2.210 478 247 -1072
H -2.806 -2.102 -2.004 850 1114 274
H -2.761 -0.267 -2.150 187 -558 -39
H -1.250 -1.118 -2.187 837 -277 -863

**O=C(Cc1ccco1)OCCl**

Energy above the relaxed shape: 875 meV

18
positions, forces
O -1.148 -0.391 2.372 702 703 -2238
C -1.060 0.033 1.213 -759 412 3168
C -0.316 1.316 0.795 3352 -3324 1543
C 0.826 0.919 -0.177 -3443 1736 2683
C 2.054 0.481 0.102 -345 -137 -4868
C 2.544 0.222 -1.291 1509 -794 1796
C 1.522 0.513 -2.126 1542 72 -1671
O 0.458 1.012 -1.482 575 -600 933
O -1.796 -0.477 0.228 245 672 -1597
C -2.494 -1.655 0.462 92 135 1188
Cl -1.409 -2.997 0.425 969 -1321 -244
H 0.149 1.733 1.719 -566 -272 -724
H -0.983 1.951 0.376 -1907 2041 -1391
H 2.549 0.317 0.985 771 -216 1793
H 3.583 -0.188 -1.445 -1588 589 -425
H 1.489 0.551 -3.209 -73 -153 315
H -2.832 -1.648 1.501 -709 109 -466
H -3.194 -1.809 -0.343 -368 348 205

**CC(=O)CC(=S)C1CC1**

Energy above the relaxed shape: 746 meV

19
positions, forces
C -1.647 -1.988 1.233 1614 -2053 -3776
C -0.618 -1.003 1.538 1980 -2348 -2850
O -0.790 -0.157 2.308 -559 3833 3356
C 0.749 -1.117 0.774 -2215 -876 -2279
C 0.601 -0.306 -0.555 124 124 1337
S 0.460 -0.981 -2.028 -1 -285 153
C 0.562 1.161 -0.333 1138 -1044 424
C 1.306 2.022 -1.373 410 1356 1291
C -0.138 1.995 -1.310 -3358 211 -1502
H -1.786 -2.094 0.098 444 110 1430
H -2.558 -1.774 1.600 -2928 1035 1595
H -1.351 -2.969 1.576 206 -305 87
H 1.507 -0.675 1.353 993 286 812
H 0.884 -2.178 0.478 366 687 421
H 0.622 1.523 0.690 -102 -287 -168
H 1.733 1.495 -2.167 804 -694 -903
H 1.833 2.914 -0.975 -388 -842 -430
H -0.653 2.834 -0.840 85 -114 -436
H -0.760 1.416 -2.106 1383 1207 1440

**N#C/N=C\C=C\Oc1ccccc1**

Energy above the relaxed shape: 9641 meV

21
positions, forces
N -3.620 0.782 -1.596 2088 -6346 -24172
C -3.745 1.032 -0.607 -880 2641 13623
N -3.703 1.424 0.506 2560 3039 15624
C -2.662 1.204 1.482 -2389 -115 -7775
C -1.388 0.693 1.088 2340 -1396 -2156
C -0.365 0.648 1.985 -1750 1021 2262
O 0.837 0.072 1.785 -513 2401 2867
C 1.263 -0.177 0.567 -793 2099 -3268
C 1.187 -1.377 0.150 -3014 -10477 9380
C 1.555 -2.129 -0.805 3698 4231 -9671
C 2.030 -1.188 -1.890 143 -2450 -2763
C 2.096 0.173 -1.575 3039 -87 -10448
C 1.498 0.611 -0.564 -1290 6548 10686
H -2.701 1.590 2.426 -986 1051 2233
H -0.996 0.296 0.016 -1980 1014 2294
H -0.582 1.095 3.074 1108 -1357 -2384
H 0.886 -2.290 1.060 276 2911 -1617
H 1.583 -3.066 -1.188 -619 -3077 433
H 2.190 -1.535 -3.144 -86 877 4193
H 2.410 1.051 -2.474 -761 -2948 2650
H 1.591 1.605 -0.061 -190 415 -1994

**CC(=O)C/C=C/S**

Energy above the relaxed shape: 5142 meV

15
positions, forces
C -1.837 1.027 0.446 1291 3413 3989
C -1.489 -0.418 0.224 1669 5268 1600
O -2.237 -0.986 -0.416 -4581 -5454 -4019
C -0.133 -0.878 0.625 -6327 -4662 6121
C 0.670 -0.752 -0.393 9820 2253 -9915
C 1.869 -0.034 -0.466 -8172 -462 10745
S 3.119 0.392 -1.225 4911 598 -6064
H -1.083 1.758 0.017 489 -1111 1355
H -2.635 1.641 0.025 -1200 -1760 -274
H -1.990 1.163 1.706 871 50 -3404
H -0.230 -2.017 0.697 -516 991 271
H -0.078 -0.625 1.673 1587 927 55
H 0.590 -1.284 -1.456 -897 626 2464
H 1.985 0.544 0.789 -145 -1474 -3422
H 2.628 -0.284 -2.371 1200 799 497

**COCSC(=O)Cc1cccs1**

Energy above the relaxed shape: 451 meV

22
positions, forces
C -0.821 -1.065 2.325 -13 -17 -25
O -2.116 -1.504 1.948 13 -9 57
C -2.810 -0.575 1.184 60 34 -113
S -2.158 -0.380 -0.507 -356 -629 -251
C -1.180 1.089 -0.299 104 -5069 -8023
O -1.166 1.706 0.622 94 5812 8734
C -0.308 1.391 -1.505 98 -164 -424
C 1.047 0.785 -1.307 -40 19 -9
C 1.561 -0.324 -1.921 7 -22 -16
C 2.864 -0.658 -1.461 9 13 19
C 3.309 0.205 -0.501 35 -24 21
S 2.152 1.417 -0.150 15 -3 -23
H -0.174 -0.955 1.452 -5 -7 2
H -0.415 -1.830 2.979 2 18 -3
H -0.874 -0.110 2.851 1 4 15
H -3.827 -0.938 1.076 -5 9 15
H -2.796 0.425 1.626 -23 -11 37
H -0.754 0.974 -2.408 35 17 -21
H -0.251 2.475 -1.601 -8 11 10
H 1.021 -0.879 -2.674 -4 8 3
H 3.440 -1.495 -1.824 -5 14 2
H 4.254 0.195 0.016 -14 -1 -6